Calculated positions (Å), relaxed molecules. Atoms in the order of the SMILES, hydrogens last

CC(=O)CC[C@H](CC=O)C(=O)O:

atom x y z
C1 -2.648 -1.176 -1.998
C2 -1.732 -0.071 -1.550
O3 -2.152 0.969 -1.091
C4 -0.247 -0.329 -1.704
C5 0.606 0.604 -0.859
C6 0.440 0.390 0.654
C7 1.209 1.449 1.424
C8 1.097 1.309 2.915
O9 0.490 0.421 3.463
C10 0.857 -1.017 1.001
O11 0.140 -1.981 0.936
O12 2.168 -1.111 1.314
H13 -2.335 -1.571 -2.964
H14 -3.672 -0.820 -2.045
H15 -2.577 -1.992 -1.276
H16 -0.016 -0.191 -2.765
H17 -0.048 -1.378 -1.481
H18 1.659 0.486 -1.125
H19 0.324 1.634 -1.079
H20 -0.617 0.457 0.902
H21 0.840 2.443 1.155
H22 2.272 1.439 1.168
H23 1.614 2.083 3.509
H24 2.332 -2.045 1.497

Bonds of each atom but hydrogen, with their lengths:
C1: C2 1.504, H13 1.090, H14 1.085, H15 1.092
C2: C1 1.504, O3 1.212, C4 1.515
O3: C2 1.212
C4: C2 1.515, C5 1.521, H16 1.095, H17 1.091
C5: C4 1.521, C6 1.537, H18 1.092, H19 1.090
C6: C5 1.537, C7 1.518, C10 1.508, H20 1.088
C7: C6 1.518, C8 1.502, H21 1.094, H22 1.093
C8: C7 1.502, O9 1.207, H23 1.104
O9: C8 1.207
C10: C6 1.508, O11 1.203, O12 1.351
O11: C10 1.203
O12: C10 1.351, H24 0.966

C6 [C@H]: H20, C7, C10 anticlockwise seen from C5

C[Si](C)(C)c1cc([SiH3])n[nH]1:

atom x y z
C1 0.552 -2.766 0.589
Si2 -0.439 -1.201 0.830
C3 -2.193 -1.418 0.241
C4 -0.418 -0.707 2.628
C5 0.342 0.145 -0.200
C6 -0.188 1.314 -0.724
C7 0.867 1.970 -1.398
Si8 0.854 3.576 -2.330
N9 1.994 1.248 -1.301
N10 1.649 0.172 -0.583
H11 0.100 -3.589 1.146
H12 1.576 -2.658 0.954
H13 0.593 -3.056 -0.461
H14 -2.758 -0.493 0.357
H15 -2.222 -1.698 -0.812
H16 -2.703 -2.192 0.815
H17 -0.881 -1.476 3.249
H18 -0.965 0.224 2.781
H19 0.602 -0.556 2.984
H20 -1.208 1.651 -0.633
H21 1.836 4.522 -1.770
H22 -0.500 4.151 -2.209
H23 1.159 3.363 -3.757
H24 2.348 -0.524 -0.399

Bonds of each atom but hydrogen, with their lengths:
C1: Si2 1.868, H11 1.092, H12 1.092, H13 1.090
Si2: C1 1.868, C3 1.863, C4 1.865, C5 1.866
C3: Si2 1.863, H14 1.090, H15 1.090, H16 1.090
C4: Si2 1.865, H17 1.091, H18 1.091, H19 1.091
C5: Si2 1.866, C6 1.386, N10 1.362
C6: C5 1.386, C7 1.413, H20 1.078
C7: C6 1.413, Si8 1.857, N9 1.342
Si8: C7 1.857, H21 1.474, H22 1.476, H23 1.475
N9: C7 1.342, N10 1.339
N10: C5 1.362, N9 1.339, H24 1.003